**Geometry, calculated (gas phase, Å, at the energy minimum)**

42
C12H21N5O4
H -2.906 2.434 0.783
C -1.208 0.055 3.652
N 0.435 0.116 -0.636
H 3.308 -3.263 -3.875
H -0.750 -2.508 0.589
O 2.763 -1.507 -2.875
C 1.772 0.425 -1.093
C -1.064 -1.609 0.061
N 1.581 -0.645 -4.544
H -1.459 -0.523 4.545
H -2.048 -1.805 -0.365
H -1.291 2.378 0.665
N 2.109 -1.883 -4.955
C -2.178 0.544 0.493
H -0.427 -1.227 -2.023
C 0.984 1.650 -3.084
C -1.371 -0.896 2.465
H 2.497 -0.349 -0.815
H 0.436 1.189 1.180
O 1.178 -0.295 3.807
H -2.107 0.562 -0.596
C 2.771 -2.337 -3.959
H -0.067 1.359 -3.101
C 0.253 0.470 3.862
H 1.098 2.537 -2.465
H 1.039 -0.463 1.328
H -2.091 1.551 2.744
N -2.092 1.897 1.055
N 1.832 0.606 -2.530
C -0.022 -1.230 -1.010
C 0.301 0.169 0.814
H -2.389 -1.293 2.504
C -1.100 -0.407 1.035
H 0.814 -1.942 -0.987
H 1.306 1.866 -4.097
C 2.005 -0.478 -3.330
O -2.052 1.185 3.662
H -0.695 -1.729 2.665
H -3.154 0.134 0.757
H -0.497 2.130 4.157
H 2.078 1.363 -0.628
O 0.408 1.768 4.145

Structure: CN(CN1CC[C@@](CN)(C[C@H](O)C(=O)O)C1)c1nnco1